Computed forces (±0.009 eV/Å), one bond to hydrogen stretched or pressed. Atoms in the order of the SMILES, hydrogens last

| molecule | bond | relaxed length (Å) | length (Å) | force on H, away from its neighbour (eV/Å) | energy above the relaxed shape (eV) |
| --- | --- | --- | --- | --- | --- |
| CN(C)[C@H]1C[C@@H]1/C=C\C(C)(C)C | C3–H17 | 1.10 | 1.43 | -3.98 | 0.90 |
| CN(/C=C/c1ccccc1)Cc1ccccc1 | C1–H18 | 1.10 | 1.01 | 3.59 | 0.14 |
| C#CC[C@H]1C(=O)NC(=O)[C@H]1OC(C)=O | C13–H21 | 1.09 | 0.95 | 6.44 | 0.37 |
| N#Cc1ccc([C@H]2CC[C@@H](B(O)O)C2=O)cc1 | O13–H27 | 0.96 | 0.88 | 5.22 | 0.18 |
| OB(O)[C@H](CCl)c1ccccc1 | C4–H15 | 1.10 | 1.21 | -2.52 | 0.15 |
| C=C(/C=C/N)[Si](C)(C)C | C7–H18 | 1.09 | 1.21 | -2.64 | 0.16 |